**Calculated conformers of CC(C)COC(=O)/C=C/CF (gas phase, atoms numbered as in the SMILES, hydrogens last, ±0.4 kJ/mol)**

conformer: shape | ΔE (kJ/mol)
1: C1-C2-C4-O5 179°; C2-C4-O5-C6 -85°; C4-O5-C6-O7 -1°; O5-C6-C8-C9 179°; C8-C9-C10-F11 0° | 0.0
2: C1-C2-C4-O5 62°; C2-C4-O5-C6 -178°; C4-O5-C6-O7 0°; O5-C6-C8-C9 -180°; C8-C9-C10-F11 0° | 0.0
3: C1-C2-C4-O5 64°; C2-C4-O5-C6 -104°; C4-O5-C6-O7 -1°; O5-C6-C8-C9 180°; C8-C9-C10-F11 -1° | 2.8
4: C1-C2-C4-O5 178°; C2-C4-O5-C6 -84°; C4-O5-C6-O7 -1°; O5-C6-C8-C9 -2°; C8-C9-C10-F11 0° | 3.3
5: C1-C2-C4-O5 -62°; C2-C4-O5-C6 178°; C4-O5-C6-O7 0°; O5-C6-C8-C9 1°; C8-C9-C10-F11 0° | 3.6